# Calculated conformers (isolated molecules, atoms numbered as in the SMILES, hydrogens last, ±0.1 kcal/mol)

## C/C=C/C=C/c1ccco1

conformer: shape | relative energy (kcal/mol)
1: C2-C3-C4-C5 180°; C4-C5-C6-C7 -180° | 0.00
2: C2-C3-C4-C5 180°; C4-C5-C6-C7 0° | 1.19
3: C2-C3-C4-C5 -31°; C4-C5-C6-C7 178° | 3.22
4: C2-C3-C4-C5 -30°; C4-C5-C6-C7 -10° | 4.43

## C/C=C/C=C\c1ccco1

1: C2-C3-C4-C5 -180°; C4-C5-C6-C7 -180° | 0.00
2: C2-C3-C4-C5 174°; C4-C5-C6-C7 -24° | 0.97
3: C2-C3-C4-C5 -47°; C4-C5-C6-C7 -6° | 5.04
4: C2-C3-C4-C5 -42°; C4-C5-C6-C7 177° | 5.32